Computed conformers of OCC[C@H]1S[C@@H](F)OC[C@H]1O (isolated molecules, atoms numbered as in the SMILES, hydrogens last, machine-learned potential, ±0.4 kJ/mol)

conformer: shape | energy above the lowest (kJ/mol)
1: H12-O1-C2-C3 73°; O1-C2-C3-C4 -76°; C2-C3-C4-S5 -67°; C9-C10-O11-H22 65°; hydrogen bond O1-H···O11 1.88 Å | 0.00
2: H12-O1-C2-C3 179°; O1-C2-C3-C4 75°; C2-C3-C4-S5 174°; C9-C10-O11-H22 -163°; hydrogen bond O11-H···O1 1.95 Å | 0.45
3: H12-O1-C2-C3 -175°; O1-C2-C3-C4 60°; C2-C3-C4-S5 67°; C9-C10-O11-H22 65°; C3 on C4 equatorial; F7 on C6 equatorial; O11 on C10 axial | 1.49
4: H12-O1-C2-C3 73°; O1-C2-C3-C4 60°; C2-C3-C4-S5 72°; C9-C10-O11-H22 65°; C3 on C4 equatorial; F7 on C6 equatorial; O11 on C10 axial | 5.05
5: H12-O1-C2-C3 80°; O1-C2-C3-C4 -46°; C2-C3-C4-S5 178°; C9-C10-O11-H22 -72°; C3 on C4 axial; F7 on C6 axial; O11 on C10 equatorial; hydrogen bond O1-H···O11 2.10 Å | 5.45